## Tautomers, computed (gas phase, 298.15 K, ±0.4 kcal/mol)

{"tautomer_a": "N=c1[nH]cco1", "tautomer_b": "Nc1ncco1", "delta_h_a_to_b_kcal_per_mol": -9.6, "delta_g_a_to_b_kcal_per_mol": -9.2}
{"tautomer_a": "O=C(O)c1coc(=S)[nH]1", "tautomer_b": "O=C(O)c1coc(S)n1", "delta_h_a_to_b_kcal_per_mol": 3.0, "delta_g_a_to_b_kcal_per_mol": 2.7}
{"tautomer_a": "O=C(O)C1=NC(=S)CO1", "tautomer_b": "O=C(O)c1nc(S)co1", "delta_h_a_to_b_kcal_per_mol": -6.6, "delta_g_a_to_b_kcal_per_mol": -7.1}
{"tautomer_a": "O=Cc1coc(=O)[nH]1", "tautomer_b": "O=Cc1coc(O)n1", "delta_h_a_to_b_kcal_per_mol": 11.7, "delta_g_a_to_b_kcal_per_mol": 11.6}